Enthalpies of isomers (calculated, isolated molecules, 298.15 K)

C16H13N (±1.1 kJ/mol):

isomer: ΔH relative to the lowest isomer listed (kJ/mol)
- CC#Cc1cccc(/C=C/c2ccncc2)c1: 0
- CC#Cc1cccc(/C=C\c2ccncc2)c1: 13

C9H16ClNO2 (±2 kJ/mol):

- COC(=O)[C@H]1CC[C@H](CN)C[C@@H]1Cl: 0
- CN[C@H]1OCC[C@@H]2COC[C@H](Cl)[C@H]21: 104
- CCOCCO[C@H]1N[C@H]2C[C@H]2[C@@H]1Cl: 229
- CC(C)(C/C=N/O)[C@]1(Cl)CCOC1: 235

C15H19N3O2S (±1.3 kJ/mol):

- C[C@@H]1CC[C@@H](S(=O)(=O)Nc2cc3ccccc3nn2)CC1: 0
- C[C@@H]1CC[C@H](S(=O)(=O)Nc2cc3ccccc3nn2)CC1: 7

C15H16N2 (±1.1 kJ/mol):

- CN(C)c1cccc(/C=C/c2ccncc2)c1: 0
- CN(C)c1cccc(/C=C\c2ccncc2)c1: 10